Electron affinities of radicals, calculated (isolated molecules, 298.15 K, ±0.6 kcal/mol)

radical	anion	electron affinity (kcal/mol)
[CH2]C(=O)Oc1cccc(OCCN)c1	[CH2-]C(=O)Oc1cccc(OCCN)c1	52.9
CC(=O)Oc1cccc(OCC[NH])c1	CC(=O)Oc1cccc(OCC[NH-])c1	26.5
[CH2]C(=O)Oc1cccc(OCCl)c1	[CH2-]C(=O)Oc1cccc(OCCl)c1	53.5
[CH2]C(=O)Oc1cccc(OCF)c1	[CH2-]C(=O)Oc1cccc(OCF)c1	52.8
[CH2]C(=O)Oc1cccc(OCN(C)C)c1	[CH2-]C(=O)Oc1cccc(OCN(C)C)c1	51.6
[CH2]C(=O)Oc1cccc(OCO)c1	[CH2-]C(=O)Oc1cccc(OCO)c1	56.9
[CH2]C(=O)Oc1cccc(OCS(C)(=O)=O)c1	[CH2-]C(=O)Oc1cccc(OCS(C)(=O)=O)c1	62.7
CC(=O)Oc1cccc(O[CH]S(C)(=O)=O)c1	CC(=O)Oc1cccc(O[CH-]S(C)(=O)=O)c1	52.8
[CH2]S(=O)(=O)COc1cccc(OC(C)=O)c1	[CH2-]S(=O)(=O)COc1cccc(OC(C)=O)c1	59.8
[CH2]C(=O)Oc1cccc(OCS)c1	[CH2-]C(=O)Oc1cccc(OCS)c1	53.6
CC(=O)Oc1cccc(OC[S])c1	CC(=O)Oc1cccc(OC[S-])c1	60.5
[CH2]C(=O)Oc1cccc(OCc2ccccc2)c1	[CH2-]C(=O)Oc1cccc(OCc2ccccc2)c1	50.7
[CH2]C(=O)c1cccc(OCC#N)c1	[CH2-]C(=O)c1cccc(OCC#N)c1	55.6
CC(=O)c1cccc(O[CH]C#N)c1	CC(=O)c1cccc(O[CH-]C#N)c1	44.8
[CH2]C(=O)c1cccc(OCC(=O)O)c1	[CH2-]C(=O)c1cccc(OCC(=O)O)c1	55.1
CC(=O)c1cccc(O[CH]C(=O)O)c1	CC(=O)c1cccc(O[CH-]C(=O)O)c1	49.6
CC(=O)c1cccc(OCC([O])=O)c1	CC(=O)c1cccc(OCC(=O)[O-])c1	94.1
[CH2]C(=O)c1cccc(OCC(F)(F)F)c1	[CH2-]C(=O)c1cccc(OCC(F)(F)F)c1	53.7
[CH2]C(=O)c1cccc(OCC2CC2)c1	[CH2-]C(=O)c1cccc(OCC2CC2)c1	48.2